Bond dissociation enthalpies (calculated, gas phase, 298.15 K, machine-learned potential, ±2 kJ/mol)

CN(C)c1nc2ccc(Br)cc2[nH]1

bond,radicals formed,bond dissociation enthalpy (kJ/mol)
C-H,CN(C)c1nc2[c]cc(Br)cc2[nH]1 + [H] (hydrogen atom),479
C-H,CN(C)c1nc2ccc(Br)[c]c2[nH]1 + [H] (hydrogen atom),479
C-H,CN(C)c1nc2c[c]c(Br)cc2[nH]1 + [H] (hydrogen atom),477
C-N,C[N]C + Brc1ccc2n[c][nH]c2c1,438
C-H,[CH2]N(C)c1nc2ccc(Br)cc2[nH]1 + [H] (hydrogen atom),383
N-H,CN(C)C1=Nc2ccc(Br)cc2[N]1 + [H] (hydrogen atom),346
C-Br,CN(C)c1nc2cc[c]cc2[nH]1 + [Br] (bromine atom),346
C-N,[CH3] (methyl radical) + C[N]c1nc2ccc(Br)cc2[nH]1,286

CN(C)c1nc2ccc(C#N)cc2[nH]1

bond,radicals formed,bond dissociation enthalpy (kJ/mol)
C-C,CN(C)c1nc2cc[c]cc2[nH]1 + [C]#N,570
C-H,CN(C)c1nc2[c]cc(C#N)cc2[nH]1 + [H] (hydrogen atom),481
C-H,CN(C)c1nc2ccc(C#N)[c]c2[nH]1 + [H] (hydrogen atom),481
C-H,CN(C)c1nc2c[c]c(C#N)cc2[nH]1 + [H] (hydrogen atom),479
C-N,C[N]C + N#Cc1ccc2n[c][nH]c2c1,444
C-H,[CH2]N(C)c1nc2ccc(C#N)cc2[nH]1 + [H] (hydrogen atom),383
N-H,CN(C)C1=Nc2ccc(C#N)cc2[N]1 + [H] (hydrogen atom),354
C-N,[CH3] (methyl radical) + C[N]c1nc2ccc(C#N)cc2[nH]1,294

CN(C)c1nc2ccc(C(=O)O)cc2[nH]1

bond,radicals formed,bond dissociation enthalpy (kJ/mol)
C-H,CN(C)c1nc2[c]cc(C(=O)O)cc2[nH]1 + [H] (hydrogen atom),480
C-H,CN(C)c1nc2ccc(C(=O)O)[c]c2[nH]1 + [H] (hydrogen atom),480
C-H,CN(C)c1nc2c[c]c(C(=O)O)cc2[nH]1 + [H] (hydrogen atom),477
C-C,CN(C)c1nc2cc[c]cc2[nH]1 + O=[C]O,458
C-O,CN(C)c1nc2ccc([C]=O)cc2[nH]1 + [OH] (hydroxyl radical),456
O-H,CN(C)c1nc2ccc(C([O])=O)cc2[nH]1 + [H] (hydrogen atom),455
C-N,C[N]C + O=C(O)c1ccc2n[c][nH]c2c1,441
C-H,[CH2]N(C)c1nc2ccc(C(=O)O)cc2[nH]1 + [H] (hydrogen atom),384
N-H,CN(C)C1=Nc2ccc(C(=O)O)cc2[N]1 + [H] (hydrogen atom),354
C-N,[CH3] (methyl radical) + C[N]c1nc2ccc(C(=O)O)cc2[nH]1,293

CN(C)c1nc2ccc(C(F)(F)F)cc2[nH]1

bond,radicals formed,bond dissociation enthalpy (kJ/mol)
C-F,CN(C)c1nc2ccc([C](F)F)cc2[nH]1 + [F] (fluorine atom),502
C-H,CN(C)c1nc2[c]cc(C(F)(F)F)cc2[nH]1 + [H] (hydrogen atom),481
C-H,CN(C)c1nc2ccc(C(F)(F)F)[c]c2[nH]1 + [H] (hydrogen atom),480
C-H,CN(C)c1nc2c[c]c(C(F)(F)F)cc2[nH]1 + [H] (hydrogen atom),478
C-C,CN(C)c1nc2cc[c]cc2[nH]1 + F[C](F)F,471
C-N,C[N]C + FC(F)(F)c1ccc2n[c][nH]c2c1,441
C-H,[CH2]N(C)c1nc2ccc(C(F)(F)F)cc2[nH]1 + [H] (hydrogen atom),383
N-H,CN(C)C1=Nc2ccc(C(F)(F)F)cc2[N]1 + [H] (hydrogen atom),352
C-N,[CH3] (methyl radical) + C[N]c1nc2ccc(C(F)(F)F)cc2[nH]1,292